# Calculated reaction energies (gas phase, 298.15 K, machine-learned potential, ±3 kJ/mol)

reaction: type | heat of reaction (kJ/mol) | ΔG (kJ/mol) | log10 K
- c1ncc2[nH]nnc2n1 + nitric acid, O[N+](=O)[O-] -> O=[N+]([O-])c1ncc2[nH]nnc2n1 + water, O: nitration of the aromatic ring with nitric acid | -95.1 | -89.8 | 15.7